A distorted molecule, calculated positions (Å) and forces (eV/Å, ±0.009). Atoms in the order of the SMILES, hydrogens last

## C#CC/C=C\CO[C@H](C=C)CCO

Energy above the relaxed shape: 0.57 eV

Positions:
C1 0.54 2.43 1.94
C2 0.76 2.41 0.79
C3 1.01 2.31 -0.63
C4 -0.27 2.03 -1.37
C5 -0.62 0.96 -2.01
C6 0.19 -0.32 -2.09
O7 -0.31 -1.38 -1.24
C8 0.06 -1.23 0.13
C9 1.38 -1.81 0.27
C10 2.42 -1.17 0.84
C11 -1.04 -1.84 0.99
C12 -2.33 -1.04 0.92
O13 -2.23 0.18 1.59
H14 0.30 2.46 3.02
H15 1.48 3.22 -1.01
H16 1.80 1.54 -0.84
H17 -1.00 2.82 -1.33
H18 -1.58 0.84 -2.45
H19 1.25 -0.23 -1.87
H20 0.15 -0.75 -3.11
H21 0.12 -0.10 0.39
H22 1.50 -2.91 0.02
H23 3.39 -1.68 0.96
H24 2.34 -0.16 1.13
H25 -1.18 -2.87 0.55
H26 -0.69 -1.91 2.00
H27 -3.09 -1.59 1.45
H28 -2.66 -0.91 -0.13
H29 -1.65 0.76 1.09

Forces:
C1 -1.29 0.18 5.87
C2 0.85 -0.09 -3.60
C3 1.13 -0.59 -1.06
C4 0.26 2.35 1.11
C5 0.80 -3.44 -0.57
C6 0.19 -0.81 -0.11
O7 -0.69 0.74 -0.67
C8 -0.41 2.51 -0.34
C9 1.49 -1.45 1.22
C10 0.54 -1.68 -0.79
C11 0.11 -1.22 -1.27
C12 -0.27 -0.89 -0.61
O13 0.21 1.03 0.20
H14 0.41 -0.07 -1.70
H15 -0.33 0.13 0.12
H16 -0.77 0.30 0.32
H17 -0.04 0.34 0.06
H18 -0.86 0.31 -0.30
H19 0.05 0.46 0.09
H20 -0.23 0.17 0.29
H21 -0.03 -1.59 -0.31
H22 -0.20 1.20 0.03
H23 -0.71 0.45 -0.02
H24 -0.07 1.02 0.37
H25 -0.10 0.90 0.66
H26 0.03 -0.09 0.39
H27 -0.23 -0.15 0.01
H28 0.25 -0.06 0.47
H29 -0.06 0.03 0.14

Bond to hydrogen, length, relaxed length, force on H away from its neighbour:
C1–H14 1.11 1.07 -1.75
C3–H15 1.09 1.10 -0.08
C3–H16 1.12 1.09 -0.81
C4–H17 1.08 1.08 0.28
C5–H18 1.06 1.09 0.87
C6–H19 1.09 1.10 0.11
C6–H20 1.11 1.08 -0.32
C8–H21 1.16 1.10 -1.62
C9–H22 1.13 1.08 -1.19
C10–H23 1.10 1.09 -0.84
C10–H24 1.05 1.08 1.08
C11–H25 1.13 1.09 -1.07
C11–H26 1.07 1.09 0.38
C12–H27 1.08 1.09 0.24
C12–H28 1.11 1.10 -0.53
O13–H29 0.96 0.97 -0.09